# Computed reaction enthalpies from bond strengths (isolated molecules, 298.15 K, bond dissociation enthalpies in kJ/mol, ±2 kJ/mol)

COCNS(=O)(=O)CO + chlorine (ClCl) → hydrogen chloride (Cl) + COC(Cl)NS(=O)(=O)CO: ΔH -128 kJ/mol
  broken: H-C in COCNS(=O)(=O)CO 406, Cl-Cl in chlorine (ClCl) 242
  formed: H-Cl in hydrogen chloride (Cl) 431, C-Cl in COC(Cl)NS(=O)(=O)CO 345